Calculated isomers (isolated molecules, 298.15 K)

C14H20O (±3 kJ/mol):

isomer,relative enthalpy (kJ/mol)
COc1ccc(C/C=C/C(C)(C)C)cc1,56
C[C@H]1CCC[C@H](Oc2ccccc2)CC1,0

C8H11N (±0.8 kJ/mol):

isomer,relative enthalpy (kJ/mol)
N#C[C@H]1CC[C@H]1C1CC1,3
N#C[C@H]1CC[C@@H]1C1CC1,0

C15H22N2OS (±1.2 kJ/mol):

isomer,relative enthalpy (kJ/mol)
c1cc(CCC[C@]23CCO[C@@H]2CCCSC3)ncn1,5
c1cc(CCC[C@]23CCO[C@H]2CCCSC3)ncn1,0

C5H8N2O4 (±0.9 kJ/mol):

isomer,relative enthalpy (kJ/mol)
COC(=O)C/N=C\C[N+](=O)[O-],8
COC(=O)C/N=C/C[N+](=O)[O-],0

C8H17O2P (±2 kJ/mol):

isomer,relative enthalpy (kJ/mol)
CP(C)COCOCC1CC1,320
CP(C)[C@H](O)[C@@H](O)CC1CC1,252
CP(C)C[C@H](O)[C@@H](O)C1CC1,237
CO[C@H]1CO[C@H](P(C)C)[C@H]1C,236
CP(C)(=O)[C@H]1CCC[C@@H]1CO,0

C8H17F (±1.7 kJ/mol):

isomer,relative enthalpy (kJ/mol)
C[C@H](CF)CC(C)(C)C,25
CC(C)(C)CCCCF,24
CC[C@H](F)CC(C)(C)C,8
CCC[C@H](F)C(C)(C)C,7
CC(C)(C)CC(C)(C)F,0

C8H12O5 (±1 kJ/mol):

isomer,relative enthalpy (kJ/mol)
COC(=O)[C@H]1CCC[C@H](C(=O)O)O1,1
COC(=O)[C@H]1CCC[C@@H](C(=O)O)O1,0

C5H8F3NO2S (±0.9 kJ/mol):

isomer,relative enthalpy (kJ/mol)
CS(=O)(=O)C/N=C\CC(F)(F)F,9
CS(=O)(=O)C/N=C/CC(F)(F)F,0